A molecule relaxed and distorted, calculated positions (Å). Atoms in the order of the SMILES, hydrogens last

C=CO[C@@H](/C=C\CO)c1ccco1

Relaxed:
C1: at (-1.878, 2.142, -1.126)
C2: at (-1.108, 1.626, -2.083)
O3: at (-0.239, 0.585, -1.994)
C4: at (-0.197, -0.111, -0.754)
C5: at (0.440, -1.440, -1.052)
C6: at (0.218, -2.611, -0.454)
C7: at (-0.714, -2.959, 0.670)
O8: at (-1.386, -1.880, 1.283)
C9: at (0.626, 0.669, 0.226)
C10: at (1.517, 1.680, 0.099)
C11: at (2.007, 1.950, 1.420)
C12: at (1.381, 1.082, 2.245)
O13: at (0.526, 0.287, 1.534)
H14: at (-1.884, 1.791, -0.107)
H15: at (-2.526, 2.962, -1.386)
H16: at (-1.108, 2.014, -3.091)
H17: at (-1.205, -0.247, -0.365)
H18: at (1.186, -1.390, -1.836)
H19: at (0.795, -3.459, -0.808)
H20: at (-0.150, -3.538, 1.410)
H21: at (-1.492, -3.622, 0.289)
H22: at (-0.728, -1.302, 1.681)
H23: at (1.776, 2.176, -0.818)
H24: at (2.728, 2.694, 1.711)
H25: at (1.413, 0.905, 3.303)

2.303 eV higher:
C1: at (-1.915, 2.214, -1.205)
C2: at (-1.068, 1.650, -2.028)
O3: at (-0.174, 0.516, -2.009)
C4: at (-0.211, -0.128, -0.763)
C5: at (0.493, -1.385, -1.071)
C6: at (0.247, -2.517, -0.415)
C7: at (-0.662, -2.957, 0.703)
O8: at (-1.474, -1.878, 1.303)
C9: at (0.665, 0.663, 0.243)
C10: at (1.584, 1.585, 0.143)
C11: at (1.968, 1.897, 1.473)
C12: at (1.335, 1.082, 2.228)
O13: at (0.632, 0.216, 1.537)
H14: at (-1.867, 1.880, -0.084)
H15: at (-2.534, 2.924, -1.412)
H16: at (-1.157, 2.031, -3.062)
H17: at (-1.177, -0.293, -0.398)
H18: at (1.170, -1.379, -1.901)
H19: at (0.747, -3.484, -0.785)
H20: at (-0.186, -3.598, 1.339)
H21: at (-1.459, -3.748, 0.342)
H22: at (-0.760, -1.317, 1.671)
H23: at (1.766, 2.183, -0.855)
H24: at (2.622, 2.659, 1.726)
H25: at (1.410, 0.896, 3.236)